## Conformers (computed, gas phase, atoms numbered as in the SMILES, hydrogens last, from a machine-learned potential, ±0.1 kcal/mol)

### O=C(O)Nc1ccccc1

conformer: shape | relative energy (kcal/mol)
1: O1-C2-O3-H11 0°; O1-C2-N4-C5 0°; C2-N4-C5-C6 -1° | 0.00
2: O1-C2-O3-H11 0°; O1-C2-N4-C5 -180°; C2-N4-C5-C6 180° | 2.55
3: O1-C2-O3-H11 180°; O1-C2-N4-C5 -1°; C2-N4-C5-C6 -180° | 8.02

### O=C(O)Nc1ccco1

1: O1-C2-O3-H10 0°; O1-C2-N4-C5 -1°; C2-N4-C5-C6 0° | 0.00
2: O1-C2-O3-H10 0°; O1-C2-N4-C5 -179°; C2-N4-C5-C6 0° | 1.72
3: O1-C2-O3-H10 0°; O1-C2-N4-C5 0°; C2-N4-C5-C6 -179° | 4.85
4: O1-C2-O3-H10 0°; O1-C2-N4-C5 -180°; C2-N4-C5-C6 180° | 5.43
5: O1-C2-O3-H10 -180°; O1-C2-N4-C5 180°; C2-N4-C5-C6 -180° | 5.96

### O=C(O)Nc1cccs1

1: O1-C2-O3-H10 0°; O1-C2-N4-C5 0°; C2-N4-C5-C6 -180° | 0.00
2: O1-C2-O3-H10 0°; O1-C2-N4-C5 0°; C2-N4-C5-C6 0° | 0.69
3: O1-C2-O3-H10 0°; O1-C2-N4-C5 180°; C2-N4-C5-C6 0° | 2.82

### O=CN(C(=O)O)c1ccc([N+](=O)[O-])cc1

1: O1-C2-N3-C4 -2°; C2-N3-C4-O5 -179°; N3-C4-O6-H17 1°; C2-N3-C7-C8 -56°; C9-C10-N11-O12 -179°; hydrogen bond O6-H···O1 1.66 Å | 0.00
2: O1-C2-N3-C4 -178°; C2-N3-C4-O5 -2°; N3-C4-O6-H17 -179°; C2-N3-C7-C8 116°; C9-C10-N11-O12 -179° | 1.09
3: O1-C2-N3-C4 180°; C2-N3-C4-O5 -180°; N3-C4-O6-H17 180°; C2-N3-C7-C8 121°; C9-C10-N11-O12 1° | 1.52
4: O1-C2-N3-C4 5°; C2-N3-C4-O5 -177°; N3-C4-O6-H17 180°; C2-N3-C7-C8 56°; C9-C10-N11-O12 179° | 6.10
5: O1-C2-N3-C4 5°; C2-N3-C4-O5 9°; N3-C4-O6-H17 -180°; C2-N3-C7-C8 -118°; C9-C10-N11-O12 179° | 7.45

### O=CN(CO)C(=O)O

1: O1-C2-N3-C4 -179°; C2-N3-C4-O5 105°; N3-C4-O5-H12 71°; C2-N3-C6-O7 -174°; N3-C6-O8-H13 -2°; hydrogen bond O5-H···O7 2.29 Å; hydrogen bond O8-H···O1 1.68 Å | 0.00
2: O1-C2-N3-C4 0°; C2-N3-C4-O5 -69°; N3-C4-O5-H12 72°; C2-N3-C6-O7 -3°; N3-C6-O8-H13 -180° | 1.98
3: O1-C2-N3-C4 4°; C2-N3-C4-O5 108°; N3-C4-O5-H12 72°; C2-N3-C6-O7 -174°; N3-C6-O8-H13 -179°; hydrogen bond O5-H···O7 2.29 Å | 2.03
4: O1-C2-N3-C4 4°; C2-N3-C4-O5 104°; N3-C4-O5-H12 74°; C2-N3-C6-O7 5°; N3-C6-O8-H13 -179° | 3.09

### C#CC[C@@H](O)C(=O)CO

1: C2-C3-C4-O5 163°; C3-C4-O5-H14 127°; C3-C4-C6-O7 -122°; C4-C6-C8-O9 176°; C6-C8-O9-H17 3°; hydrogen bond O5-H···O7 1.98 Å; hydrogen bond O9-H···O7 2.03 Å | 0.00
2: C2-C3-C4-O5 59°; C3-C4-O5-H14 -54°; C3-C4-C6-O7 52°; C4-C6-C8-O9 -180°; C6-C8-O9-H17 1°; hydrogen bond O9-H···O7 2.03 Å | 0.26
3: C2-C3-C4-O5 -55°; C3-C4-O5-H14 42°; C3-C4-C6-O7 53°; C4-C6-C8-O9 -178°; C6-C8-O9-H17 -2°; hydrogen bond O9-H···O7 2.03 Å | 0.32